**Computed dissociation curves (isolated molecules, molecules kept rigid in the shapes that they have in contact, zero with the same shapes far apart, from a machine-learned potential, ±0.4 kJ/mol)**

chloromethane, CCl and carbon disulfide, S=C=S, Cl···S

distance (Å),interaction energy (kJ/mol)
3.39,-3
3.59,-7
3.79,-8
3.99,-7
4.19,-6
4.49,-5
4.79,-3
5.29,-2
5.79,-1
6.79,0
7.79,0
9.79,0

BrC[C@@H]1CO1 and acetic acid, CC(=O)O, O···H

distance (Å),interaction energy (kJ/mol)
1.36,-9
1.56,-38
1.76,-45
1.96,-42
2.16,-35
2.46,-26
2.76,-19
3.26,-11
3.76,-6
4.76,-3
5.76,-1
7.76,0

C=C(Cl)[C@@H]1CO1 and N-methylacetamide, CNC(C)=O, O···C

distance (Å),interaction energy (kJ/mol)
2.61,-12
2.81,-23
3.01,-26
3.21,-25
3.41,-22
3.71,-17
4.01,-13
4.51,-8
5.01,-5
6.01,-2
7.01,-1
9.01,-1

thiophene, c1ccsc1 and chloromethane, CCl, C···Cl

distance (Å),interaction energy (kJ/mol)
3.27,-6
3.47,-11
3.67,-13
3.87,-12
4.07,-11
4.37,-8
4.67,-6
5.17,-4
5.67,-2
6.67,-1
7.67,-1
9.67,0

C=CC[C@@H](N)[SiH3] and hydrogen cyanide, C#N, N···H

distance (Å),interaction energy (kJ/mol)
1.69,-15
1.89,-26
2.09,-29
2.29,-27
2.49,-24
2.79,-19
3.09,-15
3.59,-10
4.09,-7
5.09,-3
6.09,-2
8.09,-1

CNC(=O)CN and acetone, CC(C)=O, C···C

distance (Å),interaction energy (kJ/mol)
2.77,-21
2.97,-37
3.17,-41
3.37,-39
3.57,-35
3.87,-27
4.17,-21
4.67,-14
5.17,-9
6.17,-5
7.17,-3
9.17,-1